Relaxed molecules: computed positions (Å); atoms in the order of the SMILES, hydrogens last

19
C5H8BF3O2
O 2.800 0.504 1.174
B 1.541 -0.022 1.088
O 1.235 -1.068 1.904
C 0.473 0.481 0.052
C 0.574 -0.280 -1.314
C -0.670 -1.104 -0.919
C -0.947 -0.115 0.234
C -2.043 0.861 -0.068
F -3.244 0.269 -0.083
F -2.095 1.841 0.846
F -1.889 1.456 -1.263
H 2.947 1.238 0.577
H 1.975 -1.315 2.462
H 0.495 1.568 -0.043
H 0.386 0.376 -2.159
H 1.488 -0.842 -1.499
H -1.452 -1.209 -1.668
H -0.412 -2.086 -0.530
H -1.164 -0.553 1.205

Bonds of each atom but hydrogen, with their lengths:
O1: B2 1.367, H12 0.957
B2: O1 1.367, O3 1.361, C4 1.571
O3: B2 1.361, H13 0.959
C4: B2 1.571, C5 1.567, C7 1.551, H14 1.091
C5: C4 1.567, C6 1.544, H15 1.086, H16 1.089
C6: C5 1.544, C7 1.544, H17 1.088, H18 1.087
C7: C4 1.551, C6 1.544, C8 1.498, H19 1.087
C8: C7 1.498, F9 1.339, F10 1.341, F11 1.344
F9: C8 1.339
F10: C8 1.341
F11: C8 1.344

SMILES: OB(O)[C@H]1CC[C@@H]1C(F)(F)F


20
C5H12N2O
C -0.082 1.321 -2.106
N 0.462 0.766 -0.880
C 1.343 -0.354 -1.174
C -0.606 0.356 0.030
C -0.031 0.125 1.393
O 0.848 1.104 1.796
C -0.298 -0.899 2.205
N -1.153 -1.986 1.913
H -0.714 2.176 -1.874
H -0.680 0.586 -2.665
H 0.734 1.655 -2.745
H 0.817 -1.156 -1.712
H 2.173 -0.011 -1.789
H 1.737 -0.766 -0.247
H -1.124 -0.541 -0.338
H -1.332 1.173 0.070
H 1.153 1.515 0.975
H 0.213 -0.954 3.155
H -1.875 -1.761 1.247
H -1.588 -2.350 2.746

Bonds of each atom but hydrogen, with their lengths:
C1: N2 1.452, H9 1.088, H10 1.100, H11 1.089
N2: C1 1.452, C3 1.455, C4 1.462
C3: N2 1.455, H12 1.100, H13 1.088, H14 1.088
C4: N2 1.462, C5 1.497, H15 1.099, H16 1.094
C5: C4 1.497, O6 1.376, C7 1.334
O6: C5 1.376, H17 0.967
C7: C5 1.334, N8 1.413, H18 1.080
N8: C7 1.413, H19 1.008, H20 1.008

Double bond: C5=C7

C5=C7 E: O6 and N8 on opposite sides

SMILES: CN(C)C/C(O)=C\N


23
C5H10F3NO3Si
C 2.174 0.948 -0.634
Si 0.558 0.047 -0.768
C -0.604 0.967 -1.882
C 0.779 -1.721 -1.271
N -0.239 0.048 0.850
O -1.426 0.795 1.026
C -2.510 -0.035 1.042
F -2.645 -0.711 -0.098
F -2.463 -0.926 2.021
F -3.562 0.740 1.206
C 0.477 -0.205 1.989
O 1.544 -0.774 1.935
O -0.099 0.224 3.118
H 2.025 1.968 -0.277
H 2.642 1.006 -1.619
H 2.856 0.439 0.044
H -0.133 1.077 -2.861
H -1.550 0.448 -2.020
H -0.812 1.965 -1.499
H -0.182 -2.232 -1.329
H 1.405 -2.244 -0.549
H 1.258 -1.785 -2.249
H 0.505 -0.035 3.823

Bonds of each atom but hydrogen, with their lengths:
C1: Si2 1.855, H14 1.091, H15 1.092, H16 1.088
Si2: C1 1.855, C3 1.854, C4 1.851, N5 1.804
C3: Si2 1.854, H17 1.092, H18 1.088, H19 1.089
C4: Si2 1.851, H20 1.090, H21 1.089, H22 1.091
N5: Si2 1.804, O6 1.413, C11 1.369
O6: N5 1.413, C7 1.365
C7: O6 1.365, F8 1.332, F9 1.325, F10 1.317
F8: C7 1.332
F9: C7 1.325
F10: C7 1.317
C11: N5 1.369, O12 1.210, O13 1.338
O12: C11 1.210
O13: C11 1.338, H23 0.964

Double bond: C11=O12

SMILES: C[Si](C)(C)N(OC(F)(F)F)C(=O)O


30
C13H16O
C -0.717 0.041 4.111
C -0.597 0.281 2.627
O -1.553 0.617 1.960
C 0.771 0.041 2.017
C 0.865 -1.462 1.654
C 0.286 -1.513 0.246
C 0.916 -0.292 -0.438
C 0.207 0.145 -1.691
C 0.848 0.098 -2.927
C 0.190 0.490 -4.090
C -1.123 0.934 -4.029
C -1.774 0.985 -2.798
C -1.115 0.595 -1.640
C 0.964 0.780 0.680
H -1.761 0.026 4.405
H -0.203 0.847 4.637
H -0.229 -0.890 4.395
H 1.526 0.305 2.758
H 0.345 -2.108 2.362
H 1.914 -1.762 1.640
H -0.798 -1.393 0.283
H 0.507 -2.442 -0.278
H 1.942 -0.557 -0.705
H 1.873 -0.248 -2.980
H 0.705 0.445 -5.040
H -1.637 1.240 -4.929
H -2.798 1.330 -2.743
H -1.626 0.643 -0.686
H 1.910 1.317 0.660
H 0.165 1.505 0.542

Bonds of each atom but hydrogen, with their lengths:
C1: C2 1.508, H15 1.085, H16 1.091, H17 1.089
C2: C1 1.508, O3 1.213, C4 1.517
O3: C2 1.213
C4: C2 1.517, C5 1.549, C14 1.540, H18 1.090
C5: C4 1.549, C6 1.523, H19 1.090, H20 1.091
C6: C5 1.523, C7 1.535, H21 1.091, H22 1.089
C7: C6 1.535, C8 1.505, C14 1.550, H23 1.093
C8: C7 1.505, C9 1.393, C13 1.397
C9: C8 1.393, C10 1.393, H24 1.083
C10: C9 1.393, C11 1.387, H25 1.082
C11: C10 1.387, C12 1.393, H26 1.081
C12: C11 1.393, C13 1.388, H27 1.082
C13: C8 1.397, C12 1.388, H28 1.083
C14: C4 1.540, C7 1.550, H29 1.088, H30 1.088

Double bond: C2=O3
Aromatic bonds: C8:C9, C8:C13, C9:C10, C10:C11, C11:C12, C12:C13

C7 [C@@H]: H23, C8, C14 clockwise seen from C6

SMILES: CC(=O)[C@H]1CC[C@@H](c2ccccc2)C1


23
C6H11NO4S
C -1.246 -2.128 0.903
N -1.576 -0.725 0.734
C -0.975 -0.029 -0.128
C 0.112 -0.391 -1.105
C 1.458 -0.462 -0.419
O 1.622 -0.779 0.730
O 2.442 -0.166 -1.270
C 3.756 -0.227 -0.699
S -1.398 1.707 -0.222
C -2.520 1.969 1.106
O -2.084 1.915 -1.465
O -0.181 2.423 0.035
H -0.690 -2.227 1.832
H -0.641 -2.549 0.099
H -2.173 -2.688 0.996
H -0.091 -1.369 -1.544
H 0.151 0.331 -1.917
H 3.957 -1.228 -0.324
H 3.840 0.487 0.116
H 4.434 0.027 -1.504
H -2.763 3.028 1.051
H -3.402 1.355 0.954
H -2.030 1.728 2.043

Bonds of each atom but hydrogen, with their lengths:
C1: N2 1.451, H13 1.087, H14 1.091, H15 1.087
N2: C1 1.451, C3 1.260
C3: N2 1.260, C4 1.506, S9 1.789
C4: C3 1.506, C5 1.512, H16 1.091, H17 1.087
C5: C4 1.512, O6 1.203, O7 1.334
O6: C5 1.203
O7: C5 1.334, C8 1.434
C8: O7 1.434, H18 1.088, H19 1.087, H20 1.083
S9: C3 1.789, C10 1.758, O11 1.435, O12 1.435
C10: S9 1.758, H21 1.088, H22 1.085, H23 1.085
O11: S9 1.435
O12: S9 1.435

Double bonds: N2=C3, C5=O6, S9=O11, S9=O12

N2=C3 E: C1 and S9 on opposite sides

SMILES: C/N=C(\CC(=O)OC)S(C)(=O)=O


17
C5H6F3NO2
N -0.679 1.512 -1.231
C 0.248 0.962 -0.275
C -0.100 1.151 1.201
O -0.722 2.048 1.684
O 0.433 0.139 1.923
C 1.079 -0.803 1.054
C 0.539 -0.539 -0.355
C -0.685 -1.381 -0.641
F -0.427 -2.682 -0.454
F -1.107 -1.242 -1.897
F -1.708 -1.059 0.165
H -0.756 2.507 -1.068
H -1.608 1.132 -1.088
H 1.207 1.471 -0.409
H 2.154 -0.634 1.090
H 0.858 -1.799 1.423
H 1.270 -0.783 -1.121

Bonds of each atom but hydrogen, with their lengths:
N1: C2 1.441, H12 1.011, H13 1.014
C2: N1 1.441, C3 1.528, C7 1.531, H14 1.094
C3: C2 1.528, O4 1.194, O5 1.353
O4: C3 1.194
O5: C3 1.353, C6 1.435
C6: O5 1.435, C7 1.532, H15 1.089, H16 1.085
C7: C2 1.531, C6 1.532, C8 1.513, H17 1.087
C8: C7 1.513, F9 1.339, F10 1.332, F11 1.342
F9: C8 1.339
F10: C8 1.332
F11: C8 1.342

Double bond: C3=O4

SMILES: N[C@H]1C(=O)OC[C@H]1C(F)(F)F


22
C8H11FO2
O 4.166 0.566 -0.264
C 3.076 0.123 -0.063
O 2.832 -0.907 0.779
C 1.425 -1.209 0.808
C 0.726 0.052 0.300
C -0.657 -0.170 -0.257
C -1.497 1.054 -0.681
C -2.743 0.325 -0.134
C -1.796 -0.549 0.719
C 1.752 0.576 -0.682
F 1.632 -0.075 -1.903
H 1.167 -1.469 1.830
H 1.238 -2.061 0.153
H 0.679 0.775 1.120
H -0.614 -0.888 -1.077
H -1.251 1.922 -0.065
H -1.482 1.344 -1.729
H -3.494 0.915 0.384
H -3.226 -0.264 -0.912
H -1.628 -0.099 1.698
H -2.037 -1.602 0.846
H 1.731 1.647 -0.866

Bonds of each atom but hydrogen, with their lengths:
O1: C2 1.194
C2: O1 1.194, O3 1.353, C10 1.530
O3: C2 1.353, C4 1.439
C4: O3 1.439, C5 1.529, H12 1.086, H13 1.091
C5: C4 1.529, C6 1.507, C10 1.514, H14 1.094
C6: C5 1.507, C7 1.544, C9 1.547, H15 1.091
C7: C6 1.544, C8 1.544, H16 1.092, H17 1.087
C8: C7 1.544, C9 1.545, H18 1.086, H19 1.089
C9: C6 1.547, C8 1.545, H20 1.090, H21 1.088
C10: C2 1.530, C5 1.514, F11 1.389, H22 1.087
F11: C10 1.389

Double bond: O1=C2

C5 [C@H]: H14, C6, C10 anticlockwise seen from C4

SMILES: O=C1OC[C@H](C2CCC2)[C@@H]1F


22
C8H11FO2
C -0.139 -0.063 -2.835
C 0.758 0.206 -1.884
C 1.968 -0.647 -1.648
C 0.607 1.396 -0.974
C 0.425 0.983 0.470
O 1.241 1.342 1.328
C -0.721 0.164 0.801
C -0.925 -0.214 2.086
O -0.126 0.112 3.091
C -2.078 -1.046 2.548
F -2.896 -1.388 1.496
H -1.002 0.569 -2.989
H -0.023 -0.918 -3.486
H 1.999 -1.489 -2.335
H 1.980 -1.033 -0.627
H 2.879 -0.059 -1.773
H -0.263 1.982 -1.275
H 1.492 2.031 -1.015
H -1.411 -0.149 0.037
H 0.597 0.662 2.686
H -1.704 -1.957 3.015
H -2.659 -0.486 3.279

Bonds of each atom but hydrogen, with their lengths:
C1: C2 1.335, H12 1.081, H13 1.081
C2: C1 1.335, C3 1.499, C4 1.506
C3: C2 1.499, H14 1.087, H15 1.092, H16 1.091
C4: C2 1.506, C5 1.513, H17 1.091, H18 1.090
C5: C4 1.513, O6 1.237, C7 1.447
O6: C5 1.237
C7: C5 1.447, C8 1.355, H19 1.076
C8: C7 1.355, O9 1.325, C10 1.495
O9: C8 1.325, H20 0.995
C10: C8 1.495, F11 1.376, H21 1.090, H22 1.089
F11: C10 1.376

Double bonds: C1=C2, C5=O6, C7=C8

C7=C8 Z: C5 and O9 on the same side

SMILES: C=C(C)CC(=O)/C=C(\O)CF